Electron affinities of radicals, calculated (isolated molecules, 298.15 K, ±0.5 kcal/mol)

{"radical": "CP(C)[CH]C(=O)CCO", "anion": "CP(C)[CH-]C(=O)CCO", "electron_affinity_kcal_per_mol": 53.9}
{"radical": "CP(C)CC(=O)[CH]CO", "anion": "CP(C)CC(=O)[CH-]CO", "electron_affinity_kcal_per_mol": 54.0}
{"radical": "CC(C)C[N]C(=O)NCC(C)C", "anion": "CC(C)C[N-]C(=O)NCC(C)C", "electron_affinity_kcal_per_mol": 55.9}
{"radical": "CP(C)CC(=O)CC[O]", "anion": "CP(C)CC(=O)CC[O-]", "electron_affinity_kcal_per_mol": 57.1}
{"radical": "C=CS(=O)(=O)[CH]CO", "anion": "C=CS(=O)(=O)[CH-]CO", "electron_affinity_kcal_per_mol": 58.3}
{"radical": "C=CS(=O)(=O)CC[O]", "anion": "C=CS(=O)(=O)CC[O-]", "electron_affinity_kcal_per_mol": 63.1}
{"radical": "[O]c1ccc(C=O)nn1", "anion": "O=Cc1ccc([O-])nn1", "electron_affinity_kcal_per_mol": 86.7}